# Tautomeric equilibria, computed (gas phase, 298.15 K, from a machine-learned potential, ±0.5 kcal/mol)

tautomer A: tautomer B; ΔH (A to B) (kcal/mol); ΔG (A to B) (kcal/mol)
C=C(O)C1C=C2N=CC(=NC(C)=O)C2=CC1: CC(=O)Nc1c[nH]c2cc(C(C)=O)ccc12; -59.3; -59.6
C=C(O)NC1=c2ccc(=C(C)O)cc2N=C1: CC(=O)Nc1c[nH]c2cc(C(C)=O)ccc12; -54.1; -54.3
C=C(O)C1C=CC2=C(NC(C)=O)C=NC2=C1: CC(=O)Nc1c[nH]c2cc(C(C)=O)ccc12; -46.1; -46.2
CC(=O)N=C1C=NC2=C1C=CC(=C(C)O)C2: CC(=O)Nc1c[nH]c2cc(C(C)=O)ccc12; -56.3; -55.7
O=C(O)CC1CCC=C1O: O=C(O)CC1CCCC1=O; -10.3; -11.0
OC(O)=CC1=C(O)CCC1: O=C(O)CC1CCCC1=O; -30.3; -30.7
OC(O)=CC1CCC=C1O: O=C(O)CC1CCCC1=O; -36.3; -36.9
O=C1CCCC1C=C(O)O: O=C(O)CC1CCCC1=O; -21.2; -22.2
C=CCC(=O)C=C(O)O: CC=CC(=O)CC(=O)O; -8.9; -9.7
C=CC=C(O)C=C(O)O: CC=CC(=O)CC(=O)O; -26.0; -26.2
C=CC=C(O)CC(=O)O: CC=CC(=O)CC(=O)O; -8.0; -8.4
CC=CC(O)=CC(=O)O: CC=CC(=O)CC(=O)O; 3.7; 2.8
CSC=NOC(O)=CB(O)O: CSC=NOC(=O)CB(O)O; -16.0; -15.6
NCC(N=c1cccc[nH]1)c1nnsn1: NCC(Nc1ccccn1)c1nnsn1; -12.9; -13.1
CSC1C=CCC(=O)C1: CSC1CC=CC(=O)C1; -2.5; -2.6
CSC1C=CCC(O)=C1: CSC1CC=CC(=O)C1; -8.7; -8.7
CSC1C=CC=C(O)C1: CSC1CC=CC(=O)C1; -9.2; -9.9
CSC1C=C(O)C=CC1: CSC1CC=CC(=O)C1; -10.7; -11.3
CS(=O)C=C(O)C(=O)O: CS(=O)CC(=O)C(=O)O; 0.0; -0.1
COc1cccc(N=C(O)CN=C(C)O)c1: COc1cccc(NC(=O)CNC(C)=O)c1; -26.2; -26.8
COc1cccc(NC(=O)CN=C(C)O)c1: COc1cccc(NC(=O)CNC(C)=O)c1; -13.4; -12.9
COc1cccc(N=C(O)CNC(C)=O)c1: COc1cccc(NC(=O)CNC(C)=O)c1; -13.0; -12.3
COc1cccc(NC(O)=CNC(C)=O)c1: COc1cccc(NC(=O)CNC(C)=O)c1; -21.5; -21.8